Computed electron affinities of radicals (isolated molecules, 298.15 K, ±0.5 kcal/mol):

radical,anion,electron affinity (kcal/mol)
CN(C[CH]C#N)N=O,CN(C[CH-]C#N)N=O,52.0
CN(CC[O])N=O,CN(CC[O-])N=O,58.0
CN(CCC[O])N=O,CN(CCC[O-])N=O,58.4